## Bond strengths of NCOc1cccc(Cl)c1, calculated (gas phase, 298.15 K, machine-learned potential, ±2 kJ/mol)

bond: radicals formed, bond dissociation enthalpy (kJ/mol)
- C-H: NCOc1cc[c]c(Cl)c1 + [H], 483
- C-H: NCOc1[c]c(Cl)ccc1 + [H], 475
- C-H: NCOc1c[c]cc(Cl)c1 + [H], 472
- C-H: NCOc1[c]ccc(Cl)c1 + [H], 471
- N-H: [NH]COc1cccc(Cl)c1 + [H], 431
- C-O: NC[O] + Clc1c[c]ccc1, 425
- C-Cl: NCOc1c[c]ccc1 + [Cl], 405
- C-H: N[CH]Oc1cccc(Cl)c1 + [H], 399
- C-N: [NH2] + [CH2]Oc1cccc(Cl)c1, 375
- C-O: [CH2]N + [O]c1cccc(Cl)c1, 277